**(CdS)3 clusters by shape (machine-learned potential, ±0.4 kcal/mol), computed**

shape      neighbours per atom  length × width × height (Å)  energy above the lowest (kcal/mol)
flat ring  2.0                  4.5 × 4.4 × 0.0              0.0
chain      1.7                  7.8 × 3.0 × 2.2              60.6

Lowest (Å):
6
Cd3S3
Cd      0.387     -1.226      5.751
S      -0.306     -2.327      7.712
Cd     -0.042     -0.190      8.663
S       0.468      2.107      8.721
Cd      0.912      1.774      6.434
S       1.097      0.578      4.415